**Conformers (computed, gas phase, atoms numbered as in the SMILES, hydrogens last, machine-learned potential, ±0.1 kcal/mol)**

**CC#CC/C=C\C(C)=O**

conformer,shape,energy above the lowest (kcal/mol)
1,C3-C4-C5-C6 -146°; C5-C6-C7-C8 162°,0.00
2,C3-C4-C5-C6 -141°; C5-C6-C7-C8 162°,0.04
3,C3-C4-C5-C6 96°; C5-C6-C7-C8 -10°,2.09
4,C3-C4-C5-C6 100°; C5-C6-C7-C8 -10°,2.10
5,C3-C4-C5-C6 -141°; C5-C6-C7-C8 -4°,2.51

**CC#CC/C=C\CC(C)=O**

conformer,shape,energy above the lowest (kcal/mol)
1,C3-C4-C5-C6 -112°; C5-C6-C7-C8 104°; C6-C7-C8-C9 -83°,0.00
2,C3-C4-C5-C6 109°; C5-C6-C7-C8 -107°; C6-C7-C8-C9 83°,0.00
3,C3-C4-C5-C6 -110°; C5-C6-C7-C8 106°; C6-C7-C8-C9 -80°,0.01
4,C3-C4-C5-C6 131°; C5-C6-C7-C8 76°; C6-C7-C8-C9 74°,0.65

**CC#CC/C=C/F**

conformer,shape,energy above the lowest (kcal/mol)
1,C3-C4-C5-C6 0°,0.00
2,C3-C4-C5-C6 120°,0.64
3,C3-C4-C5-C6 -121°,0.64